**Conformers, computed (gas phase, atoms numbered as in the SMILES, hydrogens last, machine-learned potential, ±0.1 kcal/mol)**

**N#C[C@H]1CCC[C@@H]1NS(=O)(=O)[C@H]1CCSCO1**

conformer: shape, energy above the lowest (kcal/mol)
1: C6-C7-N8-S9 94°; C7-N8-S9-O10 -22°; N8-S9-C12-C13 -179°; S9 on C12 equatorial, 0.00
2: C6-C7-N8-S9 170°; C7-N8-S9-O10 -133°; N8-S9-C12-C13 179°; S9 on C12 equatorial, 1.57
3: C6-C7-N8-S9 -173°; C7-N8-S9-O10 -165°; N8-S9-C12-C13 -63°; S9 on C12 equatorial, 1.88
4: C6-C7-N8-S9 171°; C7-N8-S9-O10 156°; N8-S9-C12-C13 -66°; S9 on C12 equatorial, 1.94
5: C6-C7-N8-S9 121°; C7-N8-S9-O10 -23°; N8-S9-C12-C13 -177°; S9 on C12 equatorial, 2.75

**O=C(c1nnco1)n1cnc2c1SCCC2**

1: O1-C2-C3-N4 -171°; O1-C2-N8-C9 -169°, 0.00
2: O1-C2-C3-N4 -138°; O1-C2-N8-C9 19°, 2.73
3: O1-C2-C3-N4 35°; O1-C2-N8-C9 -164°, 3.56
4: O1-C2-C3-N4 42°; O1-C2-N8-C9 -176°, 4.13
5: O1-C2-C3-N4 -132°; O1-C2-N8-C9 25°, 4.70

**CSC/C=C/N(C)C**

1: C1-S2-C3-C4 -64°; S2-C3-C4-C5 115°; C4-C5-N6-C7 9°, 0.00
2: C1-S2-C3-C4 -173°; S2-C3-C4-C5 -108°; C4-C5-N6-C7 145°, 1.21
3: C1-S2-C3-C4 63°; S2-C3-C4-C5 105°; C4-C5-N6-C7 -145°, 1.60
4: C1-S2-C3-C4 -64°; S2-C3-C4-C5 -110°; C4-C5-N6-C7 -146°, 1.68

**CSC/C=C\N(C)C**

1: C1-S2-C3-C4 65°; S2-C3-C4-C5 -122°; C4-C5-N6-C7 -74°, 0.00
2: C1-S2-C3-C4 62°; S2-C3-C4-C5 -106°; C4-C5-N6-C7 -152°, 0.11
3: C1-S2-C3-C4 -65°; S2-C3-C4-C5 113°; C4-C5-N6-C7 -146°, 0.36
4: C1-S2-C3-C4 -173°; S2-C3-C4-C5 -102°; C4-C5-N6-C7 174°, 1.33

**O=C(O)[C@H]1C[C@H]1/C=C/OC(F)(F)F**

1: O1-C2-O3-H14 0°; O1-C2-C4-C5 -20°; C5-C6-C7-C8 -148°; C7-C8-O9-C10 164°; C8-O9-C10-F11 -58°, 0.00
2: O1-C2-O3-H14 0°; O1-C2-C4-C5 -21°; C5-C6-C7-C8 -147°; C7-C8-O9-C10 0°; C8-O9-C10-F11 -61°, 1.11
3: O1-C2-O3-H14 0°; O1-C2-C4-C5 -11°; C5-C6-C7-C8 -10°; C7-C8-O9-C10 175°; C8-O9-C10-F11 61°, 1.40
4: O1-C2-O3-H14 0°; O1-C2-C4-C5 -12°; C5-C6-C7-C8 -12°; C7-C8-O9-C10 165°; C8-O9-C10-F11 -60°, 1.41
5: O1-C2-O3-H14 0°; O1-C2-C4-C5 -10°; C5-C6-C7-C8 -10°; C7-C8-O9-C10 -175°; C8-O9-C10-F11 61°, 1.43

**O=C(O)[C@H]1C[C@@H]1/C=C/OC(F)(F)F**

1: O1-C2-O3-H14 0°; O1-C2-C4-C5 -31°; C5-C6-C7-C8 29°; C7-C8-O9-C10 177°; C8-O9-C10-F11 60°, 0.00
2: O1-C2-O3-H14 0°; O1-C2-C4-C5 -31°; C5-C6-C7-C8 28°; C7-C8-O9-C10 167°; C8-O9-C10-F11 -60°, 0.00
3: O1-C2-O3-H14 0°; O1-C2-C4-C5 -32°; C5-C6-C7-C8 -100°; C7-C8-O9-C10 -175°; C8-O9-C10-F11 -180°, 0.35
4: O1-C2-O3-H14 0°; O1-C2-C4-C5 -31°; C5-C6-C7-C8 29°; C7-C8-O9-C10 0°; C8-O9-C10-F11 179°, 1.24
5: O1-C2-O3-H14 0°; O1-C2-C4-C5 -32°; C5-C6-C7-C8 -100°; C7-C8-O9-C10 0°; C8-O9-C10-F11 61°, 1.62